Conformers, computed (isolated molecules, atoms numbered as in the SMILES, hydrogens last, from a machine-learned potential, ±0.1 kcal/mol):

O=C(Nc1ccccc1)c1cc(SCc2nc(Br)no2)co1

| conformer | shape | relative energy (kcal/mol) |
| --- | --- | --- |
| 1 | O1-C2-N3-C4 0°; C2-N3-C4-C5 -1°; O1-C2-C10-C11 1°; C11-C12-S13-C14 79°; C12-S13-C14-C15 60° | 0.00 |
| 2 | O1-C2-N3-C4 0°; C2-N3-C4-C5 2°; O1-C2-C10-C11 0°; C11-C12-S13-C14 76°; C12-S13-C14-C15 62° | 0.01 |
| 3 | O1-C2-N3-C4 0°; C2-N3-C4-C5 -3°; O1-C2-C10-C11 -1°; C11-C12-S13-C14 -81°; C12-S13-C14-C15 -53° | 0.32 |
| 4 | O1-C2-N3-C4 -1°; C2-N3-C4-C5 177°; O1-C2-C10-C11 1°; C11-C12-S13-C14 78°; C12-S13-C14-C15 57° | 0.33 |
| 5 | O1-C2-N3-C4 1°; C2-N3-C4-C5 -180°; O1-C2-C10-C11 0°; C11-C12-S13-C14 -86°; C12-S13-C14-C15 45° | 0.80 |

O=C(Nc1ccccc1)c1cc2c(s1)CCS2

| conformer | shape | relative energy (kcal/mol) |
| --- | --- | --- |
| 1 | O1-C2-N3-C4 1°; C2-N3-C4-C5 -173°; O1-C2-C10-C11 -166° | 0.00 |
| 2 | O1-C2-N3-C4 0°; C2-N3-C4-C5 0°; O1-C2-C10-C11 0° | 0.29 |
| 3 | O1-C2-N3-C4 -159°; C2-N3-C4-C5 44°; O1-C2-C10-C11 -154° | 3.17 |
| 4 | O1-C2-N3-C4 -156°; C2-N3-C4-C5 44°; O1-C2-C10-C11 -157° | 3.28 |
| 5 | O1-C2-N3-C4 -158°; C2-N3-C4-C5 50°; O1-C2-C10-C11 16° | 3.95 |

O=C(Nc1ccccc1)c1ccc([N+](=O)[O-])cc1

| conformer | shape | relative energy (kcal/mol) |
| --- | --- | --- |
| 1 | O1-C2-N3-C4 0°; C2-N3-C4-C5 -170°; O1-C2-C10-C11 27°; C12-C13-N14-O15 1° | 0.00 |
| 2 | O1-C2-N3-C4 160°; C2-N3-C4-C5 -38°; O1-C2-C10-C11 -35°; C12-C13-N14-O15 179° | 2.57 |